## Isomers of C14H19NO2 (calculated, gas phase, 298.15 K, ±3 kJ/mol)

| isomer | ΔH relative to the lowest isomer listed (kJ/mol) |
| --- | --- |
| COc1ccc([C@@H]2CC[C@@H](C(N)=O)CC2)cc1 | 16 |
| COC(=O)[C@@H]1CC[C@@H](c2ccc(N)cc2)CC1 | 0 |